Calculated bonds broken and formed (isolated molecules, 298.15 K, bond dissociation enthalpies in kJ/mol, machine-learned potential, ±1.9 kJ/mol):

CC(=O)CCC(O)Br + hydrogen ([H][H]) → CCC(O)Br + acetaldehyde (CC=O); broken C-C in CC(=O)CCC(O)Br 357.1, H-H in hydrogen ([H][H]) 435.4; formed C-H in CCC(O)Br 425.2, C-H in acetaldehyde (CC=O) 372.9; ΔH 792.5 - 798.1 = -5.6 kJ/mol